Computed bonds broken and formed (gas phase, 298.15 K, bond dissociation enthalpies in kJ/mol, ±2 kJ/mol):

O=C(O)C(CF)=NO + O -> O=C(O)C(CO)=NO + F: ΔH -17.1 kJ/mol
  broken: C-F in O=C(O)C(CF)=NO 392.8, O-H in O 496.4
  formed: C-O in O=C(O)C(CO)=NO 336.0, F-H in F 570.3

O=C(O)CC(COc1ccccc1)=NO + N -> NCC(=O)O + ON=CCOc1ccccc1: ΔH 56.6 kJ/mol
  broken: C-C in O=C(O)CC(COc1ccccc1)=NO 398.9, N-H in N 448.6
  formed: C-N in NCC(=O)O 344.9, C-H in ON=CCOc1ccccc1 446.0